Calculated enthalpies of homolysis (isolated molecules, 298.15 K, machine-learned potential, ±1.8 kJ/mol)

ON=CC1CCC1

| bond | radicals formed | enthalpy of homolysis (kJ/mol) |
| --- | --- | --- |
| N-O | [OH] (hydroxyl radical) + [N]=CC1CCC1 | 256.3 |
| C-C | [CH]=NO + [CH]1CCC1 | 408.8 |
| O-H | [O]N=CC1CCC1 + [H] (hydrogen atom) | 349.6 |
| C-H | ON=[C]C1CCC1 + [H] (hydrogen atom) | 432.0 |
| C-H | ON=C[C]1CCC1 + [H] (hydrogen atom) | 354.5 |
| C-H | ON=CC1[CH]CC1 + [H] (hydrogen atom) | 419.4 |
| C-H | ON=CC1C[CH]C1 + [H] (hydrogen atom) | 419.5 |

ON=CC1CO1

| bond | radicals formed | enthalpy of homolysis (kJ/mol) |
| --- | --- | --- |
| N-O | [OH] (hydroxyl radical) + [N]=CC1CO1 | 262.8 |
| C-C | [CH]=NO + [CH]1CO1 | 429.3 |
| O-H | [O]N=CC1CO1 + [H] (hydrogen atom) | 355.5 |
| C-H | ON=[C]C1CO1 + [H] (hydrogen atom) | 448.6 |
| C-H | ON=C[C]1CO1 + [H] (hydrogen atom) | 394.0 |
| C-H | ON=CC1[CH]O1 + [H] (hydrogen atom) | 437.5 |

ON=CCCl

| bond | radicals formed | enthalpy of homolysis (kJ/mol) |
| --- | --- | --- |
| N-O | [OH] (hydroxyl radical) + [N]=CCCl | 263.1 |
| C-C | [CH]=NO + [CH2]Cl | 393.1 |
| C-Cl | [CH2]C=NO + [Cl] (chlorine atom) | 285.7 |
| O-H | [O]N=CCCl + [H] (hydrogen atom) | 356.3 |
| C-H | ON=[C]CCl + [H] (hydrogen atom) | 446.4 |
| C-H | ON=C[CH]Cl + [H] (hydrogen atom) | 356.5 |